Computed interaction energies (isolated molecules, molecules kept rigid in the shapes that they have in contact, zero with the same shapes far apart, ±0.4 kJ/mol)

F (hydrogen fluoride) and c1ccncc1 (pyridine), H···N

distance (Å)  interaction energy (kJ/mol)
1.27          -12
1.47          -49
1.67          -57
1.87          -53
2.07          -45
2.37          -34
2.67          -24
3.17          -14
3.67          -9
4.67          -4
5.67          -2
7.67          -1

C[C@@](O)([SiH3])C#N and ClC(Cl)Cl (chloroform), Si···Cl

distance (Å)  interaction energy (kJ/mol)
3.50          -13
3.70          -20
3.90          -22
4.10          -21
4.30          -19
4.60          -15
4.90          -11
5.40          -7
5.90          -5
6.90          -2
7.90          -1
9.90          -1